Calculated deprotonation enthalpies of CP(C)C(OC(=O)c1nn[nH]n1)C(CO)NO (gas phase, 298.15 K, machine-learned potential, ±3 kJ/mol)

ion formed: atom; deprotonation enthalpy (kJ/mol)
- CP(C)C(OC(=O)c1nn[n-]n1)C(CO)NO: N; 1312
- CP(C)C(OC(=O)c1nn[nH]n1)C(C[O-])NO: O; 1473
- CP(C)C(OC(=O)c1nn[nH]n1)C(CO)N[O-]: O; 1478
- CP(C)C(OC(=O)c1nn[nH]n1)C(CO)[N-]O: N; 1542